**Computed bonds broken and formed (gas phase, 298.15 K, bond dissociation enthalpies in kJ/mol, from a machine-learned potential, ±1.8 kJ/mol)**

N=CCCCl + [H][H] -> Cl + CCC=N: ΔH -67.0 kJ/mol
  broken: Cl-C in N=CCCCl 353.7, H-H in [H][H] 435.4
  formed: Cl-H in Cl 431.1, C-H in CCC=N 425.0

N=CCOC(F)(F)F + N -> N=CCN + OC(F)(F)F: ΔH -8.8 kJ/mol
  broken: C-O in N=CCOC(F)(F)F 360.6, N-H in N 448.6
  formed: C-N in N=CCN 317.9, O-H in OC(F)(F)F 500.1